Computed geometry and vibrations (isolated molecules, Å, at the energy minimum):

**O=C(O)C/C=C/C1CCC1, C8H12O2**

Harmonic vibrations (cm^-1): 31, 38, 75, 106, 128, 219, 267, 307, 397, 442, 514, 524, 638, 644, 663, 778, 796, 815, 899, 914, 938, 947, 956, 994, 996, 1042, 1080, 1130, 1150, 1185, 1204, 1221, 1252, 1257, 1258, 1267, 1284, 1295, 1314, 1331, 1383, 1425, 1458, 1482, 1492, 1517, 1726, 1820, 3036, 3054, 3054, 3062, 3069, 3101, 3113, 3116, 3120, 3134, 3167, 3771
Zero-point energy: 492.8 kJ/mol
Entropy at 298.15 K (vibrations below 60 cm^-1 counted as 60): 424.9 J/(mol K)
Rotational constants (GHz): 4.451, 0.447, 0.430

22
C8H12O2
C -0.890 0.845 0.525
H 1.339 -1.561 -3.394
H 1.701 0.825 -2.694
H -0.234 1.288 2.521
H 1.562 -2.074 -0.379
C 0.482 -0.356 -1.184
H -1.237 2.531 1.811
H 1.065 0.185 0.859
C 0.963 -1.828 -1.257
H -0.391 -0.220 -1.824
H 2.575 0.257 -1.257
H -1.723 0.899 -0.166
C -2.321 0.912 2.572
C 0.242 0.250 0.150
C 1.861 -1.432 -2.448
H 2.846 -1.887 -2.519
O -2.362 1.307 3.863
C 1.770 0.028 -1.957
H 0.209 -2.599 -1.402
O -3.182 0.237 2.075
H -3.178 0.946 4.229
C -1.098 1.448 1.876

**O=C(O)C/C=C\C1CCC1, C8H12O2**

Harmonic vibrations (cm^-1): 26, 39, 50, 123, 134, 207, 271, 373, 429, 491, 529, 578, 624, 653, 727, 767, 795, 797, 909, 912, 939, 951, 953, 976, 997, 1020, 1041, 1107, 1135, 1188, 1206, 1234, 1249, 1256, 1257, 1270, 1282, 1286, 1305, 1353, 1385, 1444, 1483, 1491, 1491, 1517, 1698, 1814, 3053, 3058, 3070, 3083, 3088, 3115, 3124, 3132, 3137, 3147, 3182, 3769
Zero-point energy: 494.8 kJ/mol
Entropy at 298.15 K (vibrations below 60 cm^-1 counted as 60): 421.0 J/(mol K)
Rotational constants (GHz): 2.667, 0.726, 0.633

22
C8H12O2
C -0.082 1.551 -2.403
H 0.427 1.836 -3.320
C 0.784 1.210 -1.171
C -0.673 0.128 -2.317
C -0.219 0.073 -0.837
H 1.002 -1.735 -0.967
H 1.303 0.279 3.990
H -1.731 -0.009 -2.527
C 0.122 -1.710 0.915
O -0.035 1.189 2.398
H -0.095 -0.575 -2.918
H 1.748 0.796 -1.469
H -1.635 -0.619 1.525
H -0.830 2.304 -2.162
H -0.998 0.477 -0.191
C 0.012 0.018 2.668
O 0.815 -0.474 3.635
H -1.061 -1.818 2.698
C 0.333 -1.197 -0.301
H 0.632 -2.621 1.198
H 0.935 1.970 -0.409
C -0.753 -1.073 1.967

**C=CC[C@H]1CCC=C[C@@H]1C=C, C11H16**

Harmonic vibrations (cm^-1): 63, 68, 72, 89, 150, 219, 247, 263, 345, 361, 401, 428, 461, 478, 563, 645, 684, 690, 756, 845, 873, 914, 923, 933, 936, 951, 982, 994, 1016, 1020, 1025, 1045, 1068, 1099, 1125, 1136, 1150, 1206, 1222, 1246, 1273, 1287, 1292, 1317, 1320, 1331, 1348, 1377, 1388, 1393, 1424, 1459, 1459, 1484, 1490, 1499, 1688, 1694, 1700, 2984, 2997, 3015, 3019, 3023, 3065, 3068, 3087, 3132, 3133, 3143, 3143, 3148, 3171, 3233, 3233
Zero-point energy: 631.1 kJ/mol
Entropy at 298.15 K (vibrations below 60 cm^-1 counted as 60): 441.3 J/(mol K)
Rotational constants (GHz): 1.318, 0.876, 0.557

27
C11H16
H -1.307 0.104 -0.088
C -0.224 0.133 0.088
H -0.210 -1.287 1.697
H -0.310 -4.279 -0.396
H 1.104 -0.119 1.765
H 0.166 1.126 -3.691
H 1.363 1.547 -0.164
C 0.037 -0.232 1.552
H 0.827 1.496 3.563
H -0.109 2.248 0.492
H -1.839 0.531 2.412
C 0.423 -0.891 -0.857
C -0.244 1.399 3.438
H -0.876 1.976 4.097
H 0.681 -1.124 -3.043
C -0.141 1.948 -1.648
C -0.291 -2.210 -0.802
H 1.290 -3.406 -0.089
C 0.442 -0.391 -2.282
C -0.759 0.597 2.508
H -1.211 2.178 -1.673
C 0.257 -3.359 -0.408
H 0.371 2.866 -1.941
H -1.330 -2.195 -1.120
C 0.271 1.536 -0.242
H 1.457 -1.058 -0.530
C 0.163 0.864 -2.639

**O/N=C(/B(O)O)c1ccc2ccccc2c1, C11H10BNO3**

Harmonic vibrations (cm^-1): 39, 51, 63, 120, 165, 170, 208, 248, 282, 296, 371, 384, 412, 440, 480, 488, 508, 521, 540, 572, 608, 630, 652, 664, 678, 721, 761, 780, 784, 831, 872, 882, 914, 954, 967, 971, 985, 997, 1015, 1035, 1039, 1070, 1149, 1161, 1179, 1208, 1240, 1285, 1294, 1358, 1382, 1396, 1419, 1422, 1454, 1473, 1505, 1548, 1618, 1637, 1652, 1678, 3174, 3177, 3178, 3191, 3193, 3206, 3221, 3804, 3831, 3852
Zero-point energy: 520.7 kJ/mol
Entropy at 298.15 K (vibrations below 60 cm^-1 counted as 60): 481.2 J/(mol K)
Rotational constants (GHz): 1.096, 0.311, 0.257

26
C11H10BNO3
H -4.570 1.696 -0.491
C 1.328 0.135 0.404
H 0.709 -2.934 -0.961
C 2.907 -1.682 -0.004
C 0.010 0.646 0.333
O -3.295 -1.428 0.596
H 4.931 -1.309 0.545
H 3.101 -2.684 -0.364
H -4.191 -1.689 0.823
B -2.690 1.935 -0.726
C -2.384 0.465 -0.220
C -1.026 -0.117 -0.153
H 4.479 0.989 1.363
C 0.511 -1.937 -0.590
O -3.968 2.384 -0.791
H -1.568 -2.024 -1.023
C 3.669 0.394 0.968
O -1.665 2.743 -1.097
N -3.476 -0.134 0.112
H -1.984 3.598 -1.394
H -0.173 1.659 0.665
C 2.398 0.907 0.920
C 1.586 -1.177 -0.065
C 3.926 -0.915 0.502
H 2.196 1.909 1.273
C -0.759 -1.430 -0.627

**O/N=C(\B(O)O)c1ccc2ccccc2c1, C11H10BNO3**

Harmonic vibrations (cm^-1): 39, 58, 68, 115, 172, 185, 230, 285, 308, 330, 339, 395, 413, 423, 481, 491, 522, 536, 561, 591, 612, 630, 641, 659, 685, 729, 761, 784, 785, 836, 841, 877, 919, 945, 973, 991, 994, 999, 1016, 1039, 1040, 1072, 1149, 1161, 1175, 1210, 1246, 1286, 1295, 1373, 1382, 1402, 1418, 1421, 1467, 1503, 1516, 1543, 1585, 1620, 1643, 1677, 3156, 3174, 3178, 3180, 3194, 3207, 3212, 3624, 3829, 3846
Zero-point energy: 520.6 kJ/mol
Entropy at 298.15 K (vibrations below 60 cm^-1 counted as 60): 476.6 J/(mol K)
Rotational constants (GHz): 1.270, 0.287, 0.245

26
C11H10BNO3
C 2.668 1.540 1.508
C 0.157 -0.334 -0.521
O -3.752 -1.764 -1.876
C -2.124 -1.198 -0.014
C 1.479 0.862 1.149
H 4.377 1.277 -1.405
O -2.352 0.068 -2.252
B -2.742 -0.949 -1.445
C 1.352 0.339 -0.161
H 0.503 1.085 3.062
C -0.878 -0.489 0.376
N -2.643 -1.902 0.940
H 0.091 -0.763 -1.515
H -4.053 -2.479 -0.234
H 2.760 1.939 2.509
H -1.550 -0.103 2.386
C -0.736 0.033 1.689
H 4.595 2.202 0.887
H -1.652 0.601 -1.868
C 3.565 1.158 -0.701
O -3.802 -2.588 0.698
C 0.406 0.687 2.060
H 2.324 0.093 -2.073
C 2.422 0.499 -1.075
C 3.689 1.685 0.603
H -4.105 -1.500 -2.729

**CC(C)N(F)C(=O)O, C4H8FNO2**

Harmonic vibrations (cm^-1): 77, 90, 181, 215, 231, 257, 307, 354, 428, 506, 548, 577, 618, 739, 789, 894, 941, 964, 1026, 1074, 1162, 1184, 1213, 1236, 1354, 1379, 1409, 1427, 1468, 1494, 1499, 1509, 1521, 1800, 3049, 3053, 3100, 3128, 3133, 3138, 3142, 3797
Zero-point energy: 335.0 kJ/mol
Entropy at 298.15 K (vibrations below 60 cm^-1 counted as 60): 380.2 J/(mol K)
Rotational constants (GHz): 3.290, 1.557, 1.330

16
C4H8FNO2
C -0.395 -0.149 0.516
H 3.196 -0.505 -1.711
H 0.099 -0.642 1.351
O 2.346 -0.778 0.388
N 0.326 -0.678 -0.648
F -0.187 -0.090 -1.814
H -1.916 -1.668 0.330
O 2.242 -0.444 -1.840
H -0.675 1.860 -0.222
H 0.806 1.639 0.727
C 1.714 -0.613 -0.625
H -2.365 -0.290 1.346
C -0.243 1.359 0.642
H -2.342 -0.120 -0.410
H -0.760 1.707 1.534
C -1.845 -0.588 0.437